Isomers (computed, gas phase, 298.15 K)

C10H14O2 (±0.2 kcal/mol):

isomer	enthalpy above the lowest of these (kcal/mol)
C=C(C)C(=C)CO/C=C/C(C)=O	0.0
C=C(C)C(=C)CO/C=C\C(C)=O	1.8

C5H8N2O4 (±0.2 kcal/mol):

isomer	enthalpy above the lowest of these (kcal/mol)
NC[C@H]1C[C@H]([N+](=O)[O-])C(=O)O1	0.0
NC[C@H]1C[C@@H]([N+](=O)[O-])C(=O)O1	1.1

C14H19NO (±0.3 kcal/mol):

isomer	enthalpy above the lowest of these (kcal/mol)
C=CO[C@H](/C=C/c1ccc(N)cc1)C(C)C	0.0
C=CO[C@H](/C=C\c1ccc(N)cc1)C(C)C	2.5

C6H5BrN2O2 (±0.5 kcal/mol):

isomer	enthalpy above the lowest of these (kcal/mol)
O=C(O)Cc1nccc(Br)n1	0.0
O=C(O)Cc1ccnc(Br)n1	1.9

C9H7FN2OS (±0.6 kcal/mol):

isomer	enthalpy above the lowest of these (kcal/mol)
Fc1sncc1COc1ccccn1	0.0
Fc1noc(CSc2ccccc2)n1	10.6

C11H8N8O2 (±0.9 kcal/mol):

isomer	enthalpy above the lowest of these (kcal/mol)
CC(=O)c1c(C(=O)Nc2nnn[nH]2)ccc2ncnnc12	0.0
O=C(Cc1ccncc1/N=N/c1ncno1)c1nnc[nH]1	31.7
O=C(Nc1cncc2nncnc12)[C@H]1CNc2nnoc21	36.5
CC(=O)Nc1ccc(/N=N/c2nnn(C#CC=O)n2)cn1	70.9

C10H15F3O (±0.2 kcal/mol):

isomer	enthalpy above the lowest of these (kcal/mol)
OCC[C@]12CCCC[C@@]1(C(F)(F)F)C2	0.0
OCC[C@]12CCCC[C@]1(C(F)(F)F)C2	37.0

C11H14O (±0.2 kcal/mol):

isomer	enthalpy above the lowest of these (kcal/mol)
C#C[C@H]1CCC=C[C@H]1CC(C)=O	0.0
C#C[C@H]1CCC=C[C@@H]1CC(C)=O	0.2